Computed positions (Å), a molecule relaxed and distorted. Atoms in the order of the SMILES, hydrogens last

# C#CCCN(C=O)COC(F)(F)F

9.936 eV higher:
{"atoms": ["C", "C", "C", "C", "N", "C", "O", "C", "O", "C", "F", "F", "F", "H", "H", "H", "H", "H", "H", "H", "H"],
 "positions": [[1.423, -2.121, 2.441], [0.402, -2.083, 1.825], [-0.903, -1.791, 1.249], [-1.166, -0.878, 0.174], [-0.413, 0.238, 0.074], [-1.274, 1.455, 0.577], [-2.287, 1.086, 0.899], [0.8, 0.562, -0.497], [0.786, 0.429, -1.725], [0.78, 1.581, -2.49], [0.746, 1.23, -3.727], [-0.272, 1.931, -2.232], [1.743, 2.578, -2.174], [2.734, -2.156, 2.582], [-1.409, -2.615, 1.283], [-1.52, -1.092, 2.168], [-2.017, -0.83, -0.462], [-0.529, -1.635, -0.767], [-0.559, 2.117, 0.49], [1.378, 1.597, 0.13], [1.563, -0.261, -0.095]]}

Relaxed:
{"atoms": ["C", "C", "C", "C", "N", "C", "O", "C", "O", "C", "F", "F", "F", "H", "H", "H", "H", "H", "H", "H", "H"],
 "positions": [[1.492, -2.06, 2.291], [0.361, -1.891, 1.911], [-0.999, -1.672, 1.421], [-1.02, -0.97, 0.063], [-0.389, 0.339, 0.115], [-1.102, 1.394, 0.603], [-2.225, 1.301, 1.045], [0.921, 0.511, -0.4], [0.975, 0.416, -1.841], [0.753, 1.553, -2.514], [0.848, 1.298, -3.805], [-0.454, 2.075, -2.274], [1.644, 2.505, -2.206], [2.48, -2.222, 2.645], [-1.512, -2.631, 1.331], [-1.558, -1.069, 2.136], [-2.053, -0.835, -0.251], [-0.501, -1.562, -0.687], [-0.547, 2.342, 0.566], [1.319, 1.472, -0.08], [1.57, -0.292, -0.067]]}